Conformers of CC(=O)N[C@]1(C(=O)O[C@@H]2CCS[C@@H]2OC(F)(F)F)CCCO1 (calculated, isolated molecules, atoms numbered as in the SMILES, hydrogens last, ±0.1 kcal/mol):

| conformer | shape | relative energy (kcal/mol) |
| --- | --- | --- |
| 1 | C1-C2-N4-C5 171°; C2-N4-C5-C6 -175°; N4-C5-C6-O7 6°; C5-C6-O8-C9 -175°; C6-O8-C9-C10 -85° | 0.00 |
| 2 | C1-C2-N4-C5 -170°; C2-N4-C5-C6 51°; N4-C5-C6-O7 -152°; C5-C6-O8-C9 177°; C6-O8-C9-C10 -83° | 0.56 |
| 3 | C1-C2-N4-C5 168°; C2-N4-C5-C6 -174°; N4-C5-C6-O7 -150°; C5-C6-O8-C9 175°; C6-O8-C9-C10 -85° | 1.38 |
| 4 | C1-C2-N4-C5 -168°; C2-N4-C5-C6 -45°; N4-C5-C6-O7 140°; C5-C6-O8-C9 178°; C6-O8-C9-C10 -163° | 1.41 |
| 5 | C1-C2-N4-C5 169°; C2-N4-C5-C6 179°; N4-C5-C6-O7 9°; C5-C6-O8-C9 -173°; C6-O8-C9-C10 -86° | 2.49 |